## Conformers, computed (isolated molecules, atoms numbered as in the SMILES, hydrogens last, machine-learned potential, ±0.004 eV)

### CC(=O)N[C@H]1CCN[C@@H]2CCCC[C@]21CCCc1ccno1

{"conformer": "1", "shape": "C1-C2-N4-C5 -175°; C2-N4-C5-C6 136°; C13-C14-C15-C16 56°; C14-C15-C16-C17 163°; C15-C16-C17-C18 -62°; N4 on C5 axial; C10 on C9 equatorial; C13 on C14 equatorial; C15 on C14 axial; N8 on C9 equatorial; C15 on C14 axial; C5 on C14 equatorial", "delta_e_ev": 0.000}
{"conformer": "2", "shape": "C1-C2-N4-C5 -177°; C2-N4-C5-C6 135°; C13-C14-C15-C16 73°; C14-C15-C16-C17 -171°; C15-C16-C17-C18 -179°; N4 on C5 axial; C10 on C9 equatorial; C13 on C14 equatorial; C15 on C14 axial; N8 on C9 equatorial; C15 on C14 axial; C5 on C14 equatorial", "delta_e_ev": 0.021}
{"conformer": "3", "shape": "C1-C2-N4-C5 -178°; C2-N4-C5-C6 137°; C13-C14-C15-C16 83°; C14-C15-C16-C17 -61°; C15-C16-C17-C18 -56°; N4 on C5 axial; C10 on C9 equatorial; C13 on C14 equatorial; C15 on C14 axial; N8 on C9 equatorial; C15 on C14 axial; C5 on C14 equatorial", "delta_e_ev": 0.070}
{"conformer": "4", "shape": "C1-C2-N4-C5 -177°; C2-N4-C5-C6 134°; C13-C14-C15-C16 82°; C14-C15-C16-C17 -61°; C15-C16-C17-C18 -57°; N4 on C5 axial; C10 on C9 equatorial; C13 on C14 equatorial; C15 on C14 axial; N8 on C9 equatorial; C15 on C14 axial; C5 on C14 equatorial", "delta_e_ev": 0.119}
{"conformer": "5", "shape": "C1-C2-N4-C5 -178°; C2-N4-C5-C6 137°; C13-C14-C15-C16 40°; C14-C15-C16-C17 64°; C15-C16-C17-C18 173°; N4 on C5 axial; C10 on C9 equatorial; C13 on C14 equatorial; C15 on C14 axial; N8 on C9 equatorial; C15 on C14 axial; C5 on C14 equatorial", "delta_e_ev": 0.127}

### C#CC/N=C\[C@H]1CO1

{"conformer": "1", "shape": "C2-C3-N4-C5 -66°; N4-C5-C6-C7 139°", "delta_e_ev": 0.000}
{"conformer": "2", "shape": "C2-C3-N4-C5 75°; N4-C5-C6-C7 133°", "delta_e_ev": 0.023}
{"conformer": "3", "shape": "C2-C3-N4-C5 -159°; N4-C5-C6-C7 131°", "delta_e_ev": 0.075}
{"conformer": "4", "shape": "C2-C3-N4-C5 -146°; N4-C5-C6-C7 -109°", "delta_e_ev": 0.130}

### CCOc1cnoc1C

{"conformer": "1", "shape": "C1-C2-O3-C4 180°; C2-O3-C4-C5 0°", "delta_e_ev": 0.000}
{"conformer": "2", "shape": "C1-C2-O3-C4 -71°; C2-O3-C4-C5 -69°", "delta_e_ev": 0.023}
{"conformer": "3", "shape": "C1-C2-O3-C4 -70°; C2-O3-C4-C5 -24°", "delta_e_ev": 0.031}
{"conformer": "4", "shape": "C1-C2-O3-C4 70°; C2-O3-C4-C5 -96°", "delta_e_ev": 0.043}
{"conformer": "5", "shape": "C1-C2-O3-C4 -177°; C2-O3-C4-C5 166°", "delta_e_ev": 0.069}

### C#CC/C=C/N[C@H](C=C)CCO

{"conformer": "1", "shape": "C2-C3-C4-C5 -3°; C4-C5-N6-C7 -13°; C5-N6-C7-C8 -70°; N6-C7-C8-C9 -6°; N6-C7-C10-C11 -66°", "delta_e_ev": 0.000}
{"conformer": "2", "shape": "C2-C3-C4-C5 -3°; C4-C5-N6-C7 -18°; C5-N6-C7-C8 -65°; N6-C7-C8-C9 126°; N6-C7-C10-C11 -64°", "delta_e_ev": 0.011}
{"conformer": "3", "shape": "C2-C3-C4-C5 -122°; C4-C5-N6-C7 -16°; C5-N6-C7-C8 -65°; N6-C7-C8-C9 127°; N6-C7-C10-C11 -48°", "delta_e_ev": 0.080}
{"conformer": "4", "shape": "C2-C3-C4-C5 124°; C4-C5-N6-C7 136°; C5-N6-C7-C8 -167°; N6-C7-C8-C9 125°; N6-C7-C10-C11 60°", "delta_e_ev": 0.084}
{"conformer": "5", "shape": "C2-C3-C4-C5 -124°; C4-C5-N6-C7 -148°; C5-N6-C7-C8 -75°; N6-C7-C8-C9 -13°; N6-C7-C10-C11 -69°; hydrogen bond N6-H···O12 2.06 Å", "delta_e_ev": 0.088}

### C#CC/C=C\N[C@H](C=C)CCO

{"conformer": "1", "shape": "C2-C3-C4-C5 49°; C4-C5-N6-C7 154°; C5-N6-C7-C8 -68°; N6-C7-C8-C9 117°; N6-C7-C10-C11 -60°", "delta_e_ev": 0.000}
{"conformer": "2", "shape": "C2-C3-C4-C5 -57°; C4-C5-N6-C7 164°; C5-N6-C7-C8 -73°; N6-C7-C8-C9 -3°; N6-C7-C10-C11 -63°", "delta_e_ev": 0.048}
{"conformer": "3", "shape": "C2-C3-C4-C5 -128°; C4-C5-N6-C7 154°; C5-N6-C7-C8 -66°; N6-C7-C8-C9 -7°; N6-C7-C10-C11 73°; hydrogen bond N6-H···O12 2.08 Å", "delta_e_ev": 0.058}
{"conformer": "4", "shape": "C2-C3-C4-C5 57°; C4-C5-N6-C7 -158°; C5-N6-C7-C8 -67°; N6-C7-C8-C9 129°; N6-C7-C10-C11 -173°", "delta_e_ev": 0.069}
{"conformer": "5", "shape": "C2-C3-C4-C5 68°; C4-C5-N6-C7 151°; C5-N6-C7-C8 -68°; N6-C7-C8-C9 123°; N6-C7-C10-C11 71°; hydrogen bond N6-H···O12 2.14 Å", "delta_e_ev": 0.089}

### C#C[P@H]CP(C)C

{"conformer": "1", "shape": "C2-P3-C4-P5 -169°; P3-C4-P5-C6 -74°", "delta_e_ev": 0.000}
{"conformer": "2", "shape": "C2-P3-C4-P5 -78°; P3-C4-P5-C6 179°", "delta_e_ev": 0.001}
{"conformer": "3", "shape": "C2-P3-C4-P5 -169°; P3-C4-P5-C6 179°", "delta_e_ev": 0.012}
{"conformer": "4", "shape": "C2-P3-C4-P5 -61°; P3-C4-P5-C6 -79°", "delta_e_ev": 0.012}
{"conformer": "5", "shape": "C2-P3-C4-P5 78°; P3-C4-P5-C6 174°", "delta_e_ev": 0.022}